Conformers of OCC[C@H]1C[C@H]2CCCNC[C@@H]2N1 (computed, isolated molecules, atoms numbered as in the SMILES, hydrogens last, ±0.4 kJ/mol)

conformer: shape | ΔE (kJ/mol)
1: H14-O1-C2-C3 -51°; O1-C2-C3-C4 64°; C2-C3-C4-C5 174°; hydrogen bond O1-H···N13 2.06 Å | 0.0
2: H14-O1-C2-C3 68°; O1-C2-C3-C4 -44°; C2-C3-C4-C5 -165° | 7.7
3: H14-O1-C2-C3 -41°; O1-C2-C3-C4 70°; C2-C3-C4-C5 -178°; hydrogen bond O1-H···N13 1.95 Å | 9.0
4: H14-O1-C2-C3 -177°; O1-C2-C3-C4 -57°; C2-C3-C4-C5 -173° | 11.7
5: H14-O1-C2-C3 -177°; O1-C2-C3-C4 -178°; C2-C3-C4-C5 178° | 13.8